Calculated effects of one substituent (isolated molecules, 298.15 K, ±0.5 kcal/mol):

Bond dissociation enthalpy

substituent,molecule,product,bond dissociation enthalpy (kcal/mol)
hydroxymethyl,CCc1cc(CO)on1,CCc1[c]c(CO)on1 + [H],121.4
acetyl,CCc1cc(C(C)=O)on1,CCc1[c]c(C(C)=O)on1 + [H],121.9
cyano,CCc1cc(C#N)on1,CCc1[c]c(C#N)on1 + [H],122.0
isopropyl,CCc1cc(C(C)C)on1,CCc1[c]c(C(C)C)on1 + [H],120.6
methoxycarbonyl,CCc1cc(C(=O)OC)on1,CCc1[c]c(C(=O)OC)on1 + [H],121.9

substituent,molecule,product,bond dissociation enthalpy (kcal/mol)
mercapto,CCC(C)CS,CC[CH]CS + [CH3],87.0
ethyl,CCCC(C)CC,CC[CH]CCC + [CH3],87.4
fluoro,CCC(C)CF,CC[CH]CF + [CH3],88.9
carboxy,CCC(C)CC(=O)O,CC[CH]CC(=O)O + [CH3],88.4
formyl,CCC(C)CC=O,CC[CH]CC=O + [CH3],88.0

Deprotonation enthalpy

substituent,molecule,product,deprotonation enthalpy (kcal/mol)
mercapto,CN1CC(S)CC1=O,CN1CC(S)[CH-]C1=O,365.6
hydroxymethyl,CN1CC(CO)CC1=O,CN1CC(CO)[CH-]C1=O,367.9
methoxycarbonyl,COC(=O)C1CC(=O)N(C)C1,COC(=O)C1[CH-]C(=O)N(C)C1,369.5
phenyl,CN1CC(c2ccccc2)CC1=O,CN1CC(c2ccccc2)[CH-]C1=O,369.5
acetamido,CC(=O)NC1CC(=O)N(C)C1,CC(=O)NC1[CH-]C(=O)N(C)C1,363.5